Geometry (calculated, gas phase, Å, at the energy minimum)

CC(C)[C@H]1CCCSCC1, C9H18S

28
CC(C)[C@H]1CCCSCC1 C9H18S
C -1.4679 1.0259 1.9073
C -0.9856 1.4564 0.5248
C -0.0896 2.6848 0.6402
C -0.2922 0.3263 -0.2611
C 0.8492 -0.3351 0.5287
C 2.0785 -0.6761 -0.3157
C 1.9399 -1.8718 -1.2459
S 0.6238 -1.7769 -2.4824
C -0.7999 -1.9558 -1.3815
C -1.3391 -0.6604 -0.7837
H -0.6271 0.7853 2.5592
H -2.1195 0.1539 1.8649
H -2.0270 1.8331 2.3804
H -1.8651 1.7456 -0.0601
H -0.6087 3.4979 1.1483
H 0.2178 3.0406 -0.3434
H 0.8123 2.4651 1.2143
H 0.1613 0.7955 -1.1392
H 1.1820 0.3489 1.3108
H 0.4901 -1.2280 1.0500
H 2.9193 -0.8848 0.3524
H 2.3526 0.2036 -0.9028
H 2.8579 -2.0045 -1.8187
H 1.7808 -2.7865 -0.6706
H -0.5024 -2.6556 -0.5994
H -1.5781 -2.4468 -1.9647
H -1.9395 -0.1436 -1.5359
H -2.0238 -0.9368 0.0237

Rotational constants (GHz): 1.965, 0.700, 0.611

CCc1cc([C@](O)(F)n2cccc2)cc2nnc(C(C)(C)C)cc12, C19H22FN3O

46
CCc1cc([C@](O)(F)n2cccc2)cc2nnc(C(C)(C)C)cc12 C19H22FN3O
C 0.3419 2.2793 2.0219
C 1.2683 1.0688 1.9025
C 1.0897 0.3404 0.5995
C 1.9618 0.5339 -0.4389
C 1.7905 -0.1068 -1.6936
C 2.8055 0.1824 -2.7728
O 2.4626 -0.4753 -3.9197
F 4.0418 -0.2482 -2.3381
N 2.9634 1.5997 -3.0189
C 3.9620 2.4129 -2.5295
C 3.6231 3.7098 -2.8148
C 2.3642 3.6890 -3.4783
C 1.9756 2.3796 -3.5784
C 0.7362 -0.9469 -1.9074
C -0.1842 -1.1714 -0.8540
N -1.2177 -2.0225 -1.1140
N -2.0970 -2.2749 -0.1949
C -2.0090 -1.7002 1.0421
C -3.1179 -2.1130 1.9926
C -2.9940 -1.4151 3.3430
C -4.4675 -1.7533 1.3633
C -3.0433 -3.6291 2.1998
C -0.9910 -0.8351 1.3652
C -0.0193 -0.5372 0.3942
H 0.4843 2.7830 2.9769
H -0.7044 1.9859 1.9441
H 0.5454 2.9922 1.2240
H 2.3051 1.3966 1.9782
H 1.0973 0.3865 2.7372
H 2.8040 1.2020 -0.3060
H 3.0464 -0.1668 -4.6201
H 4.8273 1.9926 -2.0529
H 4.2207 4.5749 -2.5874
H 1.8119 4.5355 -3.8464
H 1.0912 1.9276 -3.9907
H 0.5788 -1.4473 -2.8501
H -2.0586 -1.6674 3.8443
H -3.0536 -0.3304 3.2420
H -3.8120 -1.7341 3.9884
H -4.5798 -2.2384 0.3963
H -4.5550 -0.6753 1.2217
H -5.2768 -2.0792 2.0178
H -2.0941 -3.9121 2.6568
H -3.1366 -4.1495 1.2489
H -3.8504 -3.9520 2.8587
H -0.9369 -0.3911 2.3474

Rotational constants (GHz): 0.518, 0.122, 0.111